Geometry and vibrations (computed, gas phase, Å, at the energy minimum)

COc1nc(Oc2nnn[nH]2)cc(O[C@H]2CNCSC2)n1, C10H13N7O3S

Vibrational wavenumbers, cm⁻¹: 20, 34, 44, 51, 70, 109, 112, 131, 150, 178, 211, 216, 247, 255, 261, 290, 325, 336, 340, 387, 435, 472, 499, 519, 613, 644, 647, 678, 696, 697, 713, 720, 735, 757, 764, 784, 800, 819, 836, 861, 882, 893, 983, 1000, 1005, 1011, 1016, 1052, 1053, 1078, 1088, 1123, 1131, 1140, 1164, 1186, 1207, 1212, 1227, 1242, 1246, 1277, 1306, 1315, 1344, 1347, 1356, 1370, 1401, 1420, 1463, 1465, 1470, 1477, 1484, 1493, 1498, 1508, 1510, 1523, 1592, 1639, 1654, 3039, 3043, 3052, 3060, 3076, 3107, 3124, 3129, 3142, 3180, 3258, 3528, 3628
Zero-point energy: 162.5 kcal/mol
Entropy at 298.15 K (vibrations below 60 cm^-1 counted as 60): 581.0 J/(mol K)
Rotational constants (GHz): 0.609, 0.129, 0.115

34
COc1nc(Oc2nnn[nH]2)cc(O[C@H]2CNCSC2)n1
H 1.9829 -0.5091 1.4291
C -0.0129 -0.5041 -0.1992
O 1.2421 -0.8525 -0.4695
H -0.3389 0.5790 3.4867
N -0.2809 0.1665 0.9238
N -6.4444 0.1115 -0.6386
C 2.2941 -0.3798 0.3920
H 1.7036 1.6940 0.3247
N -5.1185 0.0599 -0.4022
C -2.2751 -0.5067 -0.7589
O -1.9045 1.1127 2.2301
C -0.9915 -0.8785 -1.1104
H -0.1367 2.1250 2.6394
H -1.3419 1.9816 3.9469
H 5.2286 0.4716 -0.8902
N -6.6314 -0.4701 -1.7731
C 4.4465 0.1673 -1.5870
C -1.5570 0.4518 1.1306
H 4.2849 -1.0132 0.7984
H -4.6665 0.4409 0.4129
H 3.3664 1.4100 0.8413
H -0.7694 -1.4088 -2.0199
O -3.2498 -0.8568 -1.6356
N -2.5907 0.1506 0.3449
C -4.5484 -0.5692 -1.4358
S 3.1219 1.4256 -1.5524
N -5.4606 -0.9123 -2.3063
H 4.8520 0.1893 -2.5954
C -0.8518 1.4678 3.1283
H 3.2127 -2.3103 0.2796
C 3.4900 -1.2736 0.0953
H 3.3308 -1.4846 -1.9184
C 2.5906 1.0921 0.1412
N 4.0241 -1.1678 -1.2523

COc1nc(P(C)C)c[nH]1, C6H11N2OP

Vibrational wavenumbers, cm⁻¹: 46, 98, 112, 113, 168, 198, 214, 227, 260, 268, 354, 359, 440, 482, 514, 662, 691, 724, 729, 732, 767, 834, 890, 918, 961, 975, 1022, 1080, 1094, 1190, 1209, 1222, 1248, 1309, 1324, 1370, 1463, 1470, 1472, 1474, 1485, 1493, 1503, 1515, 1566, 1625, 3031, 3032, 3058, 3122, 3122, 3128, 3129, 3137, 3176, 3282, 3681
Zero-point energy: 106.9 kcal/mol
Entropy at 298.15 K (vibrations below 60 cm^-1 counted as 60): 439.2 J/(mol K)
Rotational constants (GHz): 2.082, 0.697, 0.605

21
COc1nc(P(C)C)c[nH]1
H 0.0434 -3.8181 2.0267
C -0.7180 0.7471 -0.1501
C 0.1667 -2.8897 1.4810
H 1.4395 2.6677 0.8303
O -1.0876 -2.2142 1.5865
H 0.9586 -2.2867 1.9191
N -2.2654 -0.3164 0.9861
P 0.1752 1.9771 -1.1262
H 0.0600 0.5686 -3.1029
H -3.1152 -0.5893 1.4429
H 2.0827 1.1502 0.1684
H 0.4036 -3.0841 0.4375
N -0.1577 -0.4563 0.2984
C -1.1161 -1.0365 0.9592
C 0.8590 0.8783 -2.4310
C 1.6823 2.1313 -0.0856
H 2.4351 2.7030 -0.6286
C -2.0130 0.8388 0.2694
H -2.7550 1.6018 0.1239
H 1.3244 -0.0049 -1.9943
H 1.5975 1.4322 -3.0106

COc1nc(S(N)(=O)=O)c(NN)cc1C(F)F, C7H10F2N4O3S

Vibrational wavenumbers, cm⁻¹: 36, 44, 59, 80, 110, 132, 144, 151, 161, 200, 221, 235, 243, 272, 294, 308, 335, 354, 388, 445, 469, 478, 509, 522, 539, 568, 588, 638, 682, 696, 702, 730, 784, 819, 848, 889, 946, 977, 1029, 1078, 1103, 1106, 1136, 1150, 1185, 1195, 1214, 1223, 1277, 1302, 1328, 1367, 1384, 1402, 1407, 1441, 1478, 1497, 1510, 1515, 1546, 1601, 1626, 1672, 1696, 3050, 3093, 3126, 3175, 3212, 3479, 3527, 3542, 3585, 3639
Zero-point energy: 123.6 kcal/mol
Entropy at 298.15 K (vibrations below 60 cm^-1 counted as 60): 549.2 J/(mol K)
Rotational constants (GHz): 0.639, 0.301, 0.223

27
COc1nc(S(N)(=O)=O)c(NN)cc1C(F)F
F -1.3978 -3.4277 -1.0789
S 1.4928 2.2916 0.3720
H 2.7934 1.7591 -1.3438
H -2.6818 2.6154 -1.8230
C 0.3967 0.9088 0.1746
O 0.9029 -2.5666 0.4579
N 1.0176 -0.2714 0.3568
O 1.7669 2.4432 1.7585
H -2.9199 -2.4132 -0.3078
H -0.9800 3.0456 -0.3630
H -3.4569 2.9077 -0.4095
C 2.2934 -2.5444 0.7647
C -1.8726 -2.6244 -0.0931
C -0.9630 1.0509 -0.0818
H 2.8615 -2.1129 -0.0575
N -2.8270 2.2741 -0.8799
O 0.9616 3.3761 -0.3999
F -1.8164 -3.3324 1.0621
C 0.3173 -1.3752 0.2814
H 2.5700 -3.5822 0.9100
C -1.6897 -0.1556 -0.1710
N -1.6046 2.2754 -0.1699
C -1.0700 -1.3653 0.0070
H 2.4786 -1.9684 1.6690
N 2.8885 1.8573 -0.3429
H -2.7476 -0.1001 -0.3823
H 3.2860 1.0347 0.0903